**Computed geometry and vibrations (gas phase, Å, at the energy minimum)**

O=[N+]([O-])c1ccc([C@@H]2C=COC2)cc1, C10H9NO3:

23
C10H9NO3
H -2.1623 2.6186 -0.8209
H 0.2865 2.4898 -0.3801
C -2.4502 0.5347 -0.4531
C -0.5301 -0.7602 0.1116
H -2.5271 -1.5633 -0.0499
C 2.7910 -1.7395 -0.1172
H 1.3124 -0.5027 2.2906
C -1.6894 1.6863 -0.5558
H -0.0761 -1.7106 0.3602
H 3.2364 -2.6354 -0.5172
O 2.5191 -1.7776 1.2188
C 2.1310 -0.4355 1.5793
C 2.4406 -0.6120 -0.7322
O -4.5465 -0.4128 -0.5830
C -1.8948 -0.6924 -0.1182
H 2.9917 0.0408 2.0487
O -4.3528 1.6950 -1.0422
C -0.3240 1.5993 -0.3097
H 2.1727 1.2975 0.2724
C 0.2690 0.3835 0.0222
H 2.5401 -0.4059 -1.7837
C 1.7556 0.2904 0.2715
N -3.8925 0.6119 -0.7120

Frequencies (harmonic, cm-1): 27, 55, 77, 78, 175, 186, 246, 314, 342, 401, 416, 483, 528, 538, 636, 654, 706, 733, 762, 774, 788, 845, 852, 869, 877, 917, 947, 967, 985, 998, 1009, 1036, 1070, 1096, 1124, 1134, 1171, 1200, 1224, 1241, 1264, 1303, 1330, 1343, 1368, 1387, 1404, 1454, 1514, 1534, 1584, 1649, 1655, 1660, 3057, 3074, 3134, 3183, 3184, 3233, 3234, 3241, 3264
Zero-point energy: 464 kJ/mol
Entropy at 298.15 K (vibrations below 60 cm^-1 counted as 60): 447.1 J/(mol K)
Rotational constants (GHz): 2.156, 0.332, 0.308

OC[C@@H]1C=COC1, C5H8O2:

15
C5H8O2
H -1.6364 0.0564 -1.6658
H 0.7446 0.2284 -1.7822
H -1.6462 -0.1376 0.7833
H 0.0589 -1.2045 2.0035
H 1.8900 1.9749 0.9361
O 0.3116 -0.6228 -1.8982
H -0.5614 2.1913 -0.0484
H 0.7190 -1.7702 0.4465
C 1.1490 1.2046 0.7952
C -0.8979 -0.5804 -1.1678
C -0.0865 1.2902 0.3018
C -0.6877 -0.0925 0.2627
H -1.2827 -1.6000 -1.1623
C 0.3891 -0.9020 1.0115
O 1.5364 -0.0359 1.1843

Frequencies (harmonic, cm-1): 79, 146, 235, 310, 380, 460, 596, 724, 757, 812, 853, 925, 934, 968, 1004, 1011, 1075, 1122, 1142, 1182, 1197, 1246, 1309, 1321, 1336, 1385, 1415, 1436, 1512, 1518, 1661, 3009, 3051, 3073, 3090, 3132, 3232, 3255, 3792
Zero-point energy: 333 kJ/mol
Entropy at 298.15 K (vibrations below 60 cm^-1 counted as 60): 338.0 J/(mol K)
Rotational constants (GHz): 4.610, 2.280, 2.164

OCC[C@@H]1C=COC1, C6H10O2:

18
C6H10O2
C -0.8433 -0.0968 -0.8309
O 1.3452 1.2238 1.8091
H 1.4116 -1.7756 -2.3939
H -1.9280 -0.2029 -0.7563
H 1.4523 1.0126 -0.2377
C -0.3271 -1.2248 -1.6952
H -0.6454 0.8582 -1.3224
H -0.8249 -1.2051 -2.6681
H -0.5464 -2.1857 -1.2188
H -1.9437 1.0350 1.6682
C -0.2458 -0.0797 0.5723
O 1.0783 -1.0605 -1.8509
H 0.0040 2.3140 2.9349
C 1.2175 0.3938 0.6288
C 0.0761 1.5702 2.1582
C -0.8852 0.9193 1.5060
H 1.9435 -0.4078 0.7029
H -0.3387 -1.0878 0.9938

Frequencies (harmonic, cm-1): 71, 107, 135, 228, 272, 296, 370, 482, 515, 663, 723, 829, 860, 880, 916, 952, 960, 979, 1033, 1074, 1116, 1120, 1151, 1173, 1205, 1245, 1249, 1299, 1318, 1333, 1356, 1394, 1420, 1456, 1479, 1511, 1527, 1661, 2991, 3004, 3033, 3050, 3063, 3085, 3158, 3232, 3255, 3859
Zero-point energy: 407 kJ/mol
Entropy at 298.15 K (vibrations below 60 cm^-1 counted as 60): 369.4 J/(mol K)
Rotational constants (GHz): 4.687, 1.315, 1.077

BrC1CCOCC1, C5H9BrO:

16
C5H9BrO
C 0.9024 0.4735 1.1797
C -0.0492 1.3624 -0.7563
H 1.2917 -1.4341 0.2726
O 1.1270 1.2526 0.0210
Br -1.2759 -2.6883 -0.6082
H 0.3018 -1.5242 1.7336
H 0.1952 2.0066 -1.5974
H 1.8353 0.4752 1.7382
C 0.4864 -0.9496 0.8261
H 0.2321 -0.4445 -1.8832
H -1.4450 0.1073 -1.8218
H -0.8363 1.8496 -0.1657
H 0.1292 0.9485 1.7981
C -0.7567 -0.8927 -0.0379
H -1.6088 -0.5418 0.5423
C -0.5293 -0.0005 -1.2409

Frequencies (harmonic, cm-1): 135, 218, 241, 267, 350, 437, 476, 552, 734, 830, 851, 911, 920, 1002, 1029, 1044, 1124, 1133, 1179, 1199, 1230, 1267, 1294, 1328, 1331, 1374, 1381, 1393, 1420, 1478, 1493, 1503, 1513, 2980, 2983, 3055, 3056, 3083, 3109, 3114, 3116, 3119
Zero-point energy: 360 kJ/mol
Entropy at 298.15 K (vibrations below 60 cm^-1 counted as 60): 348.6 J/(mol K)
Rotational constants (GHz): 4.689, 0.894, 0.784

C#CC1CCOCC1, C7H10O:

18
C7H10O
H -0.9312 0.0340 2.1554
C -0.8511 0.8969 -3.0767
H 0.1445 1.4013 2.4900
H 1.5512 -0.4430 -0.8642
C -0.7291 0.4766 -1.9529
C -0.3526 1.1443 0.4009
C 0.6633 -0.9557 -0.4911
H 0.4820 1.7654 0.0722
H 1.7798 -1.9764 1.0536
H -1.2465 1.7689 0.4252
C 0.8862 -1.3646 0.9541
O 1.0774 -0.2410 1.7930
H -0.9654 1.2623 -4.0668
C -0.5394 -0.0110 -0.5886
H 0.0278 -1.9473 1.3150
H -1.4359 -0.5684 -0.2971
C -0.0628 0.5973 1.7874
H 0.5017 -1.8395 -1.1094

Frequencies (harmonic, cm-1): 116, 144, 242, 265, 366, 403, 456, 500, 519, 593, 648, 649, 823, 826, 878, 925, 984, 1002, 1038, 1083, 1127, 1144, 1178, 1197, 1272, 1285, 1304, 1324, 1349, 1370, 1388, 1401, 1425, 1478, 1491, 1502, 1512, 2171, 2974, 2978, 3015, 3049, 3050, 3100, 3103, 3111, 3113, 3463
Zero-point energy: 409 kJ/mol
Entropy at 298.15 K (vibrations below 60 cm^-1 counted as 60): 352.6 J/(mol K)
Rotational constants (GHz): 4.635, 1.403, 1.152

C1CC(C2CC2)CCO1, C8H14O:

23
C8H14O
H 1.0436 1.7002 0.8083
H -1.5528 2.8569 -1.4970
C -2.2471 0.7518 -1.2926
H -0.7994 0.0867 0.8723
H -2.6469 0.7359 -2.2945
C -0.1147 0.0539 0.0141
O 2.0838 -1.4862 1.0918
H 2.8556 0.2398 1.7806
H 1.8755 0.7461 -0.4205
H -1.7170 2.2883 0.2241
C 0.1240 -1.4113 -0.3413
C -0.7580 0.8101 -1.1162
C 0.8561 -2.1213 0.7843
H 0.2232 -2.1441 1.6822
H -2.8084 0.1775 -0.5696
C 1.2079 0.6840 0.4430
C 1.8748 -0.1529 1.5208
H -0.8252 -1.9133 -0.5413
C -1.5910 2.0214 -0.8154
H 1.2538 -0.1559 2.4274
H 0.7284 -1.4702 -1.2503
H 1.1032 -3.1461 0.5154
H -0.1697 0.8485 -2.0255

Frequencies (harmonic, cm-1): 83, 115, 163, 245, 262, 356, 408, 432, 469, 482, 583, 777, 825, 831, 833, 865, 902, 913, 960, 987, 1003, 1031, 1041, 1051, 1073, 1115, 1135, 1139, 1183, 1200, 1203, 1218, 1224, 1270, 1280, 1300, 1328, 1339, 1382, 1387, 1388, 1423, 1439, 1473, 1476, 1489, 1502, 1512, 1519, 2970, 2973, 2984, 3027, 3030, 3078, 3080, 3105, 3107, 3140, 3142, 3146, 3226, 3239
Zero-point energy: 549 kJ/mol
Entropy at 298.15 K (vibrations below 60 cm^-1 counted as 60): 375.4 J/(mol K)
Rotational constants (GHz): 3.721, 1.002, 0.849